# Calculated bond strengths of O=S(=O)(Nc1ccc2ncnnc2c1)c1nccc2ncncc12 (isolated molecules, 298.15 K, machine-learned potential, ±0.8 kcal/mol)

| bond | radicals formed | bond dissociation enthalpy (kcal/mol) |
| --- | --- | --- |
| N-S | O=[S](=O)c1nccc2ncncc12 + [NH]c1ccc2ncnnc2c1 | 64.4 |
| C-N | [NH]S(=O)(=O)c1nccc2ncncc12 + [c]1ccc2ncnnc2c1 | 105.7 |
| C-S | O=[S](=O)Nc1ccc2ncnnc2c1 + [c]1nccc2ncncc12 | 76.9 |
| N-H | O=S(=O)([N]c1ccc2ncnnc2c1)c1nccc2ncncc12 + hydrogen atom ([H]) | 96.1 |
| C-H | O=S(=O)(Nc1[c]cc2ncnnc2c1)c1nccc2ncncc12 + hydrogen atom ([H]) | 114.5 |
| C-H | O=S(=O)(Nc1c[c]c2ncnnc2c1)c1nccc2ncncc12 + hydrogen atom ([H]) | 115.5 |
| C-H | O=S(=O)(Nc1ccc2n[c]nnc2c1)c1nccc2ncncc12 + hydrogen atom ([H]) | 110.6 |
| C-H | O=S(=O)(Nc1[c]c2nncnc2cc1)c1nccc2ncncc12 + hydrogen atom ([H]) | 116.3 |
| C-H | O=S(=O)(Nc1ccc2ncnnc2c1)c1n[c]cc2ncncc12 + hydrogen atom ([H]) | 110.5 |
| C-H | O=S(=O)(Nc1ccc2ncnnc2c1)c1nc[c]c2ncncc12 + hydrogen atom ([H]) | 116.5 |
| C-H | O=S(=O)(Nc1ccc2ncnnc2c1)c1nccc2n[c]ncc12 + hydrogen atom ([H]) | 109.2 |
| C-H | O=S(=O)(Nc1ccc2ncnnc2c1)c1nccc2ncn[c]c12 + hydrogen atom ([H]) | 107.1 |